# Bonds broken and formed, computed (gas phase, 298.15 K, bond dissociation enthalpies in kJ/mol, ±2 kJ/mol)

CC(=O)CCC(=O)C(=O)CCF + O (water) → CC(=O)CCO + O=CC(=O)CCF
Broken: C-C in CC(=O)CCC(=O)C(=O)CCF 363, O-H in O (water) 496
Formed: C-O in CC(=O)CCO 403, C-H in O=CC(=O)CCF 372
ΔH = 859 - 775 = 84 kJ/mol